Conformers (calculated, gas phase, atoms numbered as in the SMILES, hydrogens last, ±0.4 kJ/mol)

**C#C[C@]1(O[C@H]2CC[C@H](S(C)(=O)=O)[C@H]2CN)C[C@H](CCC(F)(F)F)S1**

| conformer | shape | relative energy (kJ/mol) |
| --- | --- | --- |
| 1 | C2-C3-O4-C5 58°; C3-O4-C5-C6 137°; C7-C8-S9-C10 63°; C8-C13-C14-N15 59°; C13-C14-N15-H38 -164° | 0.0 |
| 2 | C2-C3-O4-C5 -62°; C3-O4-C5-C6 103°; C7-C8-S9-C10 72°; C8-C13-C14-N15 45°; C13-C14-N15-H38 71°; hydrogen bond N15-H···O4 2.22 Å | 11.9 |
| 3 | C2-C3-O4-C5 -177°; C3-O4-C5-C6 151°; C7-C8-S9-C10 171°; C8-C13-C14-N15 -62°; C13-C14-N15-H38 103° | 11.9 |
| 4 | C2-C3-O4-C5 54°; C3-O4-C5-C6 85°; C7-C8-S9-C10 174°; C8-C13-C14-N15 -65°; C13-C14-N15-H38 169° | 12.4 |
| 5 | C2-C3-O4-C5 175°; C3-O4-C5-C6 142°; C7-C8-S9-C10 177°; C8-C13-C14-N15 59°; C13-C14-N15-H38 -166° | 14.2 |

**C#C[C@]1(O[C@H]2CC[C@H](S(C)(=O)=O)[C@@H]2CN)C[C@@H](CCC(F)(F)F)S1**

| conformer | shape | relative energy (kJ/mol) |
| --- | --- | --- |
| 1 | C2-C3-O4-C5 59°; C3-O4-C5-C6 92°; C7-C8-S9-C10 58°; C8-C13-C14-N15 59°; C13-C14-N15-H38 158°; hydrogen bond N15-H···O11 2.23 Å | 0.0 |
| 2 | C2-C3-O4-C5 58°; C3-O4-C5-C6 92°; C7-C8-S9-C10 58°; C8-C13-C14-N15 59°; C13-C14-N15-H38 -85°; hydrogen bond N15-H···O11 2.23 Å | 5.4 |
| 3 | C2-C3-O4-C5 -177°; C3-O4-C5-C6 104°; C7-C8-S9-C10 61°; C8-C13-C14-N15 57°; C13-C14-N15-H38 -87°; hydrogen bond N15-H···O12 2.25 Å | 5.6 |
| 4 | C2-C3-O4-C5 -177°; C3-O4-C5-C6 106°; C7-C8-S9-C10 67°; C8-C13-C14-N15 -59°; C13-C14-N15-H38 -158°; hydrogen bond N15-H···O12 2.20 Å | 7.5 |
| 5 | C2-C3-O4-C5 57°; C3-O4-C5-C6 89°; C7-C8-S9-C10 65°; C8-C13-C14-N15 -82°; C13-C14-N15-H38 -57°; hydrogen bond N15-H···O11 2.20 Å | 9.2 |

**C#C[C@]1(O[C@H]2CC[C@@H](S(C)(=O)=O)[C@H]2CN)C[C@@H](CCC(F)(F)F)S1**

| conformer | shape | relative energy (kJ/mol) |
| --- | --- | --- |
| 1 | C2-C3-O4-C5 65°; C3-O4-C5-C6 144°; C7-C8-S9-C10 -179°; C8-C13-C14-N15 54°; C13-C14-N15-H38 155°; hydrogen bond N15-H···O11 2.18 Å | 0.0 |
| 2 | C2-C3-O4-C5 63°; C3-O4-C5-C6 145°; C7-C8-S9-C10 -65°; C8-C13-C14-N15 55°; C13-C14-N15-H38 152°; hydrogen bond N15-H···O11 2.18 Å | 3.9 |
| 3 | C2-C3-O4-C5 64°; C3-O4-C5-C6 146°; C7-C8-S9-C10 -179°; C8-C13-C14-N15 54°; C13-C14-N15-H38 -89°; hydrogen bond N15-H···O11 2.18 Å | 4.5 |
| 4 | C2-C3-O4-C5 62°; C3-O4-C5-C6 144°; C7-C8-S9-C10 44°; C8-C13-C14-N15 62°; C13-C14-N15-H38 72° | 9.8 |
| 5 | C2-C3-O4-C5 179°; C3-O4-C5-C6 110°; C7-C8-S9-C10 -179°; C8-C13-C14-N15 54°; C13-C14-N15-H38 153°; hydrogen bond N15-H···O12 2.17 Å | 12.2 |

**N#Cc1ccc([C@H]2CCC(=O)N2)cc1**

| conformer | shape | relative energy (kJ/mol) |
| --- | --- | --- |
| 1 | C5-C6-C7-C8 -75° | 0.0 |
| 2 | C5-C6-C7-C8 -93° | 0.6 |
| 3 | C5-C6-C7-C8 2° | 12.4 |

**CC(=O)N[C@H]1O[C@H]1c1ccccc1**

| conformer | shape | relative energy (kJ/mol) |
| --- | --- | --- |
| 1 | C1-C2-N4-C5 -177°; C2-N4-C5-O6 116°; O6-C7-C8-C9 4° | 0.0 |
| 2 | C1-C2-N4-C5 -178°; C2-N4-C5-O6 113°; O6-C7-C8-C9 4° | 0.2 |
| 3 | C1-C2-N4-C5 11°; C2-N4-C5-O6 85°; O6-C7-C8-C9 8° | 4.8 |
| 4 | C1-C2-N4-C5 166°; C2-N4-C5-O6 -155°; O6-C7-C8-C9 -18° | 7.9 |

**Nc1ncnc2c1C[C@H](CO)C2**

| conformer | shape | relative energy (kJ/mol) |
| --- | --- | --- |
| 1 | H13-N1-C2-N3 -161°; C8-C9-C10-O11 63°; C9-C10-O11-H21 180° | 0.0 |
| 2 | H13-N1-C2-N3 16°; C8-C9-C10-O11 60°; C9-C10-O11-H21 179° | 1.6 |
| 3 | H13-N1-C2-N3 -16°; C8-C9-C10-O11 -60°; C9-C10-O11-H21 -177° | 2.5 |
| 4 | H13-N1-C2-N3 -16°; C8-C9-C10-O11 179°; C9-C10-O11-H21 174° | 2.8 |
| 5 | H13-N1-C2-N3 -16°; C8-C9-C10-O11 -58°; C9-C10-O11-H21 -72° | 3.5 |